## Electron affinities of radicals, computed (gas phase, 298.15 K, machine-learned potential, ±0.5 kcal/mol)

radical: anion | electron affinity (kcal/mol)
C=CC[CH]C(=O)NCOC(C)=O: C=CC[CH-]C(=O)NCOC(C)=O | 42.7
C=CCCC(=O)[N]COC(C)=O: C=CCCC(=O)[N-]COC(C)=O | 72.5
[CH2]C(=O)OCNC(=O)CCC=C: C=CCCC(=O)NCOC([CH2-])=O | 50.9
C=CC[CH]C(=O)NCOc1ccccc1: C=CC[CH-]C(=O)NCOc1ccccc1 | 45.3
C=CCCC(=O)[N]COc1ccccc1: C=CCCC(=O)[N-]COc1ccccc1 | 75.8
C=CCC[N]C(=O)CS(C)=O: C=CCC[N-]C(=O)CS(C)=O | 76.6
C=CCCNC(=O)[CH]S(C)=O: C=CCCNC(=O)[CH-]S(C)=O | 57.9
[CH2]S(=O)CC(=O)NCCC=C: C=CCCNC(=O)CS([CH2-])=O | 52.0
C=CC[N]C(=O)CBr: C=CC[N-]C(=O)CBr | 72.3
C=CCNC(=O)[CH]Br: C=CCNC(=O)[CH-]Br | 43.7
C=CC[N]C(=O)CC#N: C=CC[N-]C(=O)CC#N | 78.2
C=CCNC(=O)[CH]C#N: C=CCNC(=O)[CH-]C#N | 62.4
C=CC[N]C(=O)CC(=O)O: C=CC[N-]C(=O)CC(=O)O | 88.8
C=CCNC(=O)[CH]C(=O)O: C=CCNC(=O)[CH-]C(=O)O | 66.7
C=CCNC(=O)CC([O])=O: C=CCNC(=O)CC(=O)[O-] | 95.5